**Calculated bond strengths (gas phase, 298.15 K, machine-learned potential, ±0.6 kcal/mol)**

**CC(=O)Nc1ccc2ccoc2c1**

| bond | radicals formed | bond dissociation enthalpy (kcal/mol) |
| --- | --- | --- |
| C-N | acetyl radical (C[C]=O) + [NH]c1ccc2ccoc2c1 | 81.3 |
| C-C | methyl radical ([CH3]) + O=[C]Nc1ccc2ccoc2c1 | 87.9 |
| N-H | CC(=O)[N]c1ccc2ccoc2c1 + hydrogen atom ([H]) | 94.2 |
| C-H | [CH2]C(=O)Nc1ccc2ccoc2c1 + hydrogen atom ([H]) | 97.8 |
| C-N | CC([NH])=O + [c]1ccc2ccoc2c1 | 109.8 |
| C-H | CC(=O)Nc1[c]cc2ccoc2c1 + hydrogen atom ([H]) | 113.4 |
| C-H | CC(=O)Nc1c[c]c2ccoc2c1 + hydrogen atom ([H]) | 113.5 |
| C-H | CC(=O)Nc1[c]c2occc2cc1 + hydrogen atom ([H]) | 115.6 |
| C-H | CC(=O)Nc1ccc2c[c]oc2c1 + hydrogen atom ([H]) | 119.6 |
| C-H | CC(=O)Nc1ccc2[c]coc2c1 + hydrogen atom ([H]) | 120.1 |

**CC(=O)Oc1cc2ccc(C#N)cc2o1**

| bond | radicals formed | bond dissociation enthalpy (kcal/mol) |
| --- | --- | --- |
| C-O | acetyl radical (C[C]=O) + N#Cc1ccc2cc([O])oc2c1 | 57.6 |
| C-C | methyl radical ([CH3]) + N#Cc1ccc2cc(O[C]=O)oc2c1 | 96.6 |
| C-H | [CH2]C(=O)Oc1cc2ccc(C#N)cc2o1 + hydrogen atom ([H]) | 98.1 |
| C-O | CC([O])=O + N#Cc1ccc2c[c]oc2c1 | 107.5 |
| C-H | CC(=O)Oc1cc2[c]cc(C#N)cc2o1 + hydrogen atom ([H]) | 114.3 |
| C-H | CC(=O)Oc1cc2c[c]c(C#N)cc2o1 + hydrogen atom ([H]) | 114.9 |
| C-H | CC(=O)Oc1cc2ccc(C#N)[c]c2o1 + hydrogen atom ([H]) | 117.0 |
| C-H | CC(=O)Oc1[c]c2ccc(C#N)cc2o1 + hydrogen atom ([H]) | 121.4 |
| C-C | CC(=O)Oc1cc2cc[c]cc2o1 + [C]#N | 134.5 |

**CC(=O)Oc1cc2ccc(C(=O)O)cc2o1**

| bond | radicals formed | bond dissociation enthalpy (kcal/mol) |
| --- | --- | --- |
| C-O | acetyl radical (C[C]=O) + [O]c1cc2ccc(C(=O)O)cc2o1 | 57.0 |
| C-C | methyl radical ([CH3]) + O=[C]Oc1cc2ccc(C(=O)O)cc2o1 | 96.1 |
| C-H | [CH2]C(=O)Oc1cc2ccc(C(=O)O)cc2o1 + hydrogen atom ([H]) | 98.1 |
| C-O | CC([O])=O + O=C(O)c1ccc2c[c]oc2c1 | 107.2 |
| C-C | CC(=O)Oc1cc2cc[c]cc2o1 + O=[C]O | 108.0 |
| O-H | CC(=O)Oc1cc2ccc(C([O])=O)cc2o1 + hydrogen atom ([H]) | 109.3 |
| C-O | CC(=O)Oc1cc2ccc([C]=O)cc2o1 + hydroxyl radical ([OH]) | 109.4 |
| C-H | CC(=O)Oc1cc2[c]cc(C(=O)O)cc2o1 + hydrogen atom ([H]) | 114.0 |
| C-H | CC(=O)Oc1cc2c[c]c(C(=O)O)cc2o1 + hydrogen atom ([H]) | 114.3 |
| C-H | CC(=O)Oc1cc2ccc(C(=O)O)[c]c2o1 + hydrogen atom ([H]) | 116.3 |
| C-H | CC(=O)Oc1[c]c2ccc(C(=O)O)cc2o1 + hydrogen atom ([H]) | 121.2 |

**CC(=O)Oc1cc2ccc(C(C)(C)C)cc2o1**

| bond | radicals formed | bond dissociation enthalpy (kcal/mol) |
| --- | --- | --- |
| C-O | acetyl radical (C[C]=O) + CC(C)(C)c1ccc2cc([O])oc2c1 | 54.8 |
| C-C | C[C](C)c1ccc2cc(OC(C)=O)oc2c1 + methyl radical ([CH3]) | 75.5 |
| C-C | methyl radical ([CH3]) + CC(C)(C)c1ccc2cc(O[C]=O)oc2c1 | 95.4 |
| C-H | [CH2]C(=O)Oc1cc2ccc(C(C)(C)C)cc2o1 + hydrogen atom ([H]) | 98.0 |
| C-C | CC(=O)Oc1cc2cc[c]cc2o1 + tert-butyl radical (C[C](C)C) | 98.7 |
| C-H | [CH2]C(C)(C)c1ccc2cc(OC(C)=O)oc2c1 + hydrogen atom ([H]) | 102.0 |
| C-O | CC([O])=O + CC(C)(C)c1ccc2c[c]oc2c1 | 106.7 |
| C-H | CC(=O)Oc1cc2c[c]c(C(C)(C)C)cc2o1 + hydrogen atom ([H]) | 111.8 |
| C-H | CC(=O)Oc1cc2[c]cc(C(C)(C)C)cc2o1 + hydrogen atom ([H]) | 113.3 |
| C-H | CC(=O)Oc1cc2ccc(C(C)(C)C)[c]c2o1 + hydrogen atom ([H]) | 113.8 |
| C-H | CC(=O)Oc1[c]c2ccc(C(C)(C)C)cc2o1 + hydrogen atom ([H]) | 121.0 |

**CC(=O)Oc1cc2ccc(C(C)=O)cc2o1**

| bond | radicals formed | bond dissociation enthalpy (kcal/mol) |
| --- | --- | --- |
| C-O | acetyl radical (C[C]=O) + CC(=O)c1ccc2cc([O])oc2c1 | 56.5 |
| C-C | CC(=O)Oc1cc2ccc([C]=O)cc2o1 + methyl radical ([CH3]) | 84.8 |
| C-C | methyl radical ([CH3]) + CC(=O)c1ccc2cc(O[C]=O)oc2c1 | 96.2 |
| C-H | [CH2]C(=O)c1ccc2cc(OC(C)=O)oc2c1 + hydrogen atom ([H]) | 96.8 |
| C-H | [CH2]C(=O)Oc1cc2ccc(C(C)=O)cc2o1 + hydrogen atom ([H]) | 98.0 |
| C-C | CC(=O)Oc1cc2cc[c]cc2o1 + acetyl radical (C[C]=O) | 99.0 |
| C-O | CC([O])=O + CC(=O)c1ccc2c[c]oc2c1 | 107.2 |
| C-H | CC(=O)Oc1cc2c[c]c(C(C)=O)cc2o1 + hydrogen atom ([H]) | 112.3 |
| C-H | CC(=O)Oc1cc2[c]cc(C(C)=O)cc2o1 + hydrogen atom ([H]) | 113.8 |
| C-H | CC(=O)Oc1cc2ccc(C(C)=O)[c]c2o1 + hydrogen atom ([H]) | 114.4 |
| C-H | CC(=O)Oc1[c]c2ccc(C(C)=O)cc2o1 + hydrogen atom ([H]) | 121.2 |

**CC(=O)Oc1cc2ccc(C(C)C)cc2o1**

| bond | radicals formed | bond dissociation enthalpy (kcal/mol) |
| --- | --- | --- |
| C-O | acetyl radical (C[C]=O) + CC(C)c1ccc2cc([O])oc2c1 | 54.7 |
| C-C | C[CH]c1ccc2cc(OC(C)=O)oc2c1 + methyl radical ([CH3]) | 75.6 |
| C-H | C[C](C)c1ccc2cc(OC(C)=O)oc2c1 + hydrogen atom ([H]) | 86.3 |
| C-C | methyl radical ([CH3]) + CC(C)c1ccc2cc(O[C]=O)oc2c1 | 95.5 |
| C-H | [CH2]C(=O)Oc1cc2ccc(C(C)C)cc2o1 + hydrogen atom ([H]) | 98.0 |
| C-C | CC(=O)Oc1cc2cc[c]cc2o1 + isopropyl radical (C[CH]C) | 101.0 |
| C-H | [CH2]C(C)c1ccc2cc(OC(C)=O)oc2c1 + hydrogen atom ([H]) | 101.5 |
| C-O | CC([O])=O + CC(C)c1ccc2c[c]oc2c1 | 106.7 |
| C-H | CC(=O)Oc1cc2c[c]c(C(C)C)cc2o1 + hydrogen atom ([H]) | 112.4 |
| C-H | CC(=O)Oc1cc2[c]cc(C(C)C)cc2o1 + hydrogen atom ([H]) | 113.4 |
| C-H | CC(=O)Oc1cc2ccc(C(C)C)[c]c2o1 + hydrogen atom ([H]) | 114.5 |
| C-H | CC(=O)Oc1[c]c2ccc(C(C)C)cc2o1 + hydrogen atom ([H]) | 121.0 |